## Computed enthalpies of isomers (isolated molecules, 298.15 K)

### C13H12N2 (±3 kJ/mol)

isomer	enthalpy above the lowest of these (kJ/mol)
CCn1cncc1C#Cc1ccccc1	114
c1ccc(-c2cnc(C3CC3)cn2)cc1	55
C=C(C)c1cccnc1-c1ccncc1	31
Nc1ccc(/C=C/c2ccncc2)cc1	0

### C7H12F3N3O2 (±1 kJ/mol)

isomer	enthalpy above the lowest of these (kJ/mol)
CC(=O)N[C@H]1NC[C@H](OC(F)(F)F)CN1	3
CC(=O)N[C@H]1NC[C@@H](OC(F)(F)F)CN1	0

### C9H19N (±1.9 kJ/mol)

isomer	enthalpy above the lowest of these (kJ/mol)
NCC1CCCCCCC1	30
CN(C)C1(C)CCCCC1	28
CN1CC[C@@H](C(C)(C)C)C1	24
C[C@@H]1CCC[C@H](N(C)C)C1	23
C[C@@H](CCN)C1CCCC1	8
CC(C)(C)[C@@H]1CCCNC1	0